Computed interaction energies (isolated molecules, molecules kept rigid in the shapes that they have in contact, zero with the same shapes far apart, machine-learned potential, ±0.4 kJ/mol)

**CC#C[S@@](C)=O and CNC(C)=O, O···H**

{"distance_angstrom": 1.61, "energy_kj_per_mol": -32.0}
{"distance_angstrom": 1.81, "energy_kj_per_mol": -48.2}
{"distance_angstrom": 2.01, "energy_kj_per_mol": -51.9}
{"distance_angstrom": 2.21, "energy_kj_per_mol": -49.8}
{"distance_angstrom": 2.41, "energy_kj_per_mol": -45.3}
{"distance_angstrom": 2.71, "energy_kj_per_mol": -37.3}
{"distance_angstrom": 3.01, "energy_kj_per_mol": -29.9}
{"distance_angstrom": 3.51, "energy_kj_per_mol": -20.4}
{"distance_angstrom": 4.01, "energy_kj_per_mol": -13.9}
{"distance_angstrom": 5.01, "energy_kj_per_mol": -6.8}
{"distance_angstrom": 6.01, "energy_kj_per_mol": -3.6}
{"distance_angstrom": 8.01, "energy_kj_per_mol": -1.4}

**S and CS(C)(=O)=O, S···S**

{"distance_angstrom": 3.42, "energy_kj_per_mol": -9.8}
{"distance_angstrom": 3.62, "energy_kj_per_mol": -17.9}
{"distance_angstrom": 3.82, "energy_kj_per_mol": -19.7}
{"distance_angstrom": 4.02, "energy_kj_per_mol": -18.7}
{"distance_angstrom": 4.22, "energy_kj_per_mol": -16.6}
{"distance_angstrom": 4.52, "energy_kj_per_mol": -13.0}
{"distance_angstrom": 4.82, "energy_kj_per_mol": -10.0}
{"distance_angstrom": 5.32, "energy_kj_per_mol": -6.4}
{"distance_angstrom": 5.82, "energy_kj_per_mol": -4.2}
{"distance_angstrom": 6.82, "energy_kj_per_mol": -2.0}
{"distance_angstrom": 7.82, "energy_kj_per_mol": -1.1}
{"distance_angstrom": 9.82, "energy_kj_per_mol": -0.5}

**N/C=N/N and C1CCOC1, H···O**

{"distance_angstrom": 1.50, "energy_kj_per_mol": -11.0}
{"distance_angstrom": 1.70, "energy_kj_per_mol": -31.9}
{"distance_angstrom": 1.90, "energy_kj_per_mol": -36.5}
{"distance_angstrom": 2.10, "energy_kj_per_mol": -34.2}
{"distance_angstrom": 2.30, "energy_kj_per_mol": -29.5}
{"distance_angstrom": 2.60, "energy_kj_per_mol": -22.1}
{"distance_angstrom": 2.90, "energy_kj_per_mol": -16.0}
{"distance_angstrom": 3.40, "energy_kj_per_mol": -9.2}
{"distance_angstrom": 3.90, "energy_kj_per_mol": -5.4}
{"distance_angstrom": 4.90, "energy_kj_per_mol": -2.2}
{"distance_angstrom": 5.90, "energy_kj_per_mol": -1.0}
{"distance_angstrom": 7.90, "energy_kj_per_mol": -0.3}

**c1cnc[nH]1 and CBr, N···Br**

{"distance_angstrom": 3.10, "energy_kj_per_mol": -9.6}
{"distance_angstrom": 3.30, "energy_kj_per_mol": -18.0}
{"distance_angstrom": 3.50, "energy_kj_per_mol": -19.8}
{"distance_angstrom": 3.70, "energy_kj_per_mol": -18.8}
{"distance_angstrom": 3.90, "energy_kj_per_mol": -16.6}
{"distance_angstrom": 4.20, "energy_kj_per_mol": -13.0}
{"distance_angstrom": 4.50, "energy_kj_per_mol": -10.0}
{"distance_angstrom": 5.00, "energy_kj_per_mol": -6.3}
{"distance_angstrom": 5.50, "energy_kj_per_mol": -4.1}
{"distance_angstrom": 6.50, "energy_kj_per_mol": -2.0}
{"distance_angstrom": 7.50, "energy_kj_per_mol": -1.1}
{"distance_angstrom": 9.50, "energy_kj_per_mol": -0.5}

**N/N=C/CCO and O, O···H**

{"distance_angstrom": 1.58, "energy_kj_per_mol": -19.9}
{"distance_angstrom": 1.78, "energy_kj_per_mol": -32.0}
{"distance_angstrom": 1.98, "energy_kj_per_mol": -34.7}
{"distance_angstrom": 2.18, "energy_kj_per_mol": -33.2}
{"distance_angstrom": 2.38, "energy_kj_per_mol": -30.2}
{"distance_angstrom": 2.68, "energy_kj_per_mol": -24.9}
{"distance_angstrom": 2.98, "energy_kj_per_mol": -19.7}
{"distance_angstrom": 3.48, "energy_kj_per_mol": -12.2}
{"distance_angstrom": 3.98, "energy_kj_per_mol": -6.6}
{"distance_angstrom": 4.98, "energy_kj_per_mol": -1.1}
{"distance_angstrom": 5.98, "energy_kj_per_mol": 0.3}
{"distance_angstrom": 7.98, "energy_kj_per_mol": 0.4}

**CC[C@@H](O)S and CC(C)=O, H···O**

{"distance_angstrom": 1.47, "energy_kj_per_mol": -15.2}
{"distance_angstrom": 1.67, "energy_kj_per_mol": -33.5}
{"distance_angstrom": 1.87, "energy_kj_per_mol": -37.5}
{"distance_angstrom": 2.07, "energy_kj_per_mol": -35.3}
{"distance_angstrom": 2.27, "energy_kj_per_mol": -31.1}
{"distance_angstrom": 2.57, "energy_kj_per_mol": -24.1}
{"distance_angstrom": 2.87, "energy_kj_per_mol": -18.3}
{"distance_angstrom": 3.37, "energy_kj_per_mol": -11.4}
{"distance_angstrom": 3.87, "energy_kj_per_mol": -7.3}
{"distance_angstrom": 4.87, "energy_kj_per_mol": -3.3}
{"distance_angstrom": 5.87, "energy_kj_per_mol": -1.7}
{"distance_angstrom": 7.87, "energy_kj_per_mol": -0.6}